Reaction thermochemistry, computed (isolated molecules, 298.15 K, ±2 to 5 kJ/mol)

reaction,type,reaction enthalpy (kJ/mol)
CSCNC(=O)C(CNC(C)=O)C(C)C + ClCl -> CC(=O)NCC(C(=O)NCSCCl)C(C)C + Cl,chlorination of a saturated carbon,-115
CSCNC(=O)C(CNC(C)=O)C(C)C + C -> CC(=O)NCC(C)C(C)C + CSCNC=O,exchange of groups with methane,50
CSCNC(=O)C(CNC(C)=O)C(C)C + ClCl -> CSCNC(=O)C(C(C)C)C(Cl)NC(C)=O + Cl,chlorination of a saturated carbon,-129
CSCNC(=O)C(CNC(C)=O)C(C)C + C -> CCNC(C)=O + CSCNC(=O)CC(C)C,exchange of groups with methane,24
COCOC(=O)CC(=O)O + C -> CCC(=O)OCOC + O=CO,exchange of groups with methane,26
COCOC(=O)CC(=O)O + C -> CC(=O)O + COCOC(C)=O,exchange of groups with methane,-2
COCOC(=O)CC(=O)O + ClCl -> O=C(O)CC(=O)OCOCCl + Cl,chlorination of a saturated carbon,-131
COCOC(=O)CC(=O)O -> COCOC(C)=O + O=C=O,loss of carbon dioxide,-40
Cc1nncn1C(F)F + ClCl -> Cc1nnc(Cl)n1C(F)F + Cl,chlorination of the aromatic ring,-109
Cc1nncn1C(F)F + ClCl -> FC(F)n1cnnc1CCl + Cl,chlorination of a saturated carbon,-103
Cc1nncn1C(F)F + ClCl -> Cc1nncn1C(F)(F)Cl + Cl,chlorination of a saturated carbon,-107
Cc1nncn1C(F)F + O[N+](=O)[O-] -> Cc1nnc([N+](=O)[O-])n1C(F)F + O,nitration of the aromatic ring with nitric acid,-81
C=C(C)C1CCC1SC + [H][H] -> C=C(C)C(CC)CSC,opening of the four-membered ring with hydrogen,-131
C=C(C)C1CCC1SC + Cl -> CSC1CCC1C(C)CCl,addition of hydrogen chloride to the C=C bond,-56
C=C(C)C1CCC1SC + [H][H] -> C=C(C)CC(CC)SC,opening of the four-membered ring with hydrogen,-132
C=C(C)C1CCC1SC + Br -> CSC1CCC1C(C)(C)Br,addition of hydrogen bromide to the C=C bond,-84
N#Cc1cccc(C(=O)CC2CC2)c1 + ClCl -> N#Cc1ccc(Cl)c(C(=O)CC2CC2)c1 + Cl,chlorination of the aromatic ring,-103
N#Cc1cccc(C(=O)CC2CC2)c1 + C -> Cc1cccc(C#N)c1 + O=CCC1CC1,exchange of groups with methane,38
N#Cc1cccc(C(=O)CC2CC2)c1 + ClCl -> N#Cc1cccc(C(=O)C(Cl)C2CC2)c1 + Cl,chlorination of a saturated carbon,-116
N#Cc1cccc(C(=O)CC2CC2)c1 + O[N+](=O)[O-] -> N#Cc1cc(C(=O)CC2CC2)ccc1[N+](=O)[O-] + O,nitration of the aromatic ring with nitric acid,-94
CC1CCC=C1CO + Cl -> CC1CCCC1(Cl)CO,addition of hydrogen chloride to the C=C bond,-69
CC1CCC=C1CO + O -> CC1CCC(O)C1CO,addition of water to the C=C bond,-37
CC1CCC=C1CO + ClCl -> OCC1=CCCC1CCl + Cl,chlorination of a saturated carbon,-124
CC1CCC=C1CO + BrBr -> CC1CCC(Br)C1(Br)CO,addition of bromine to the C=C bond,-123
CC(=O)OC1CC(C(N)=O)CO1 + ClCl -> CC(=O)OC1CC(C(N)=O)C(Cl)O1 + Cl,chlorination of a saturated carbon,-135
CC(=O)OC1CC(C(N)=O)CO1 + ClCl -> NC(=O)C1COC(OC(=O)CCl)C1 + Cl,chlorination of a saturated carbon,-98
CC(=O)OC1CC(C(N)=O)CO1 + O -> CC(=O)O + NC(=O)C1COC(O)C1,hydrolysis of the C(=O)-O bond,-5
CC(=O)OC1CC(C(N)=O)CO1 + C -> CC + NC(=O)C1COC(OC=O)C1,exchange of groups with methane,42
O=C(OC1CCCCC1)c1ccccc1CCCc1c[nH]nn1 + ClCl -> O=C(OC1CCCCC1)c1ccccc1CCC(Cl)c1c[nH]nn1 + Cl,chlorination of a saturated carbon,-131
O=C(OC1CCCCC1)c1ccccc1CCCc1c[nH]nn1 + C -> CCCc1c[nH]nn1 + Cc1ccccc1C(=O)OC1CCCCC1,exchange of groups with methane,13
O=C(OC1CCCCC1)c1ccccc1CCCc1c[nH]nn1 + ClCl -> O=C(OC1CCCCC1)c1ccc(Cl)cc1CCCc1c[nH]nn1 + Cl,chlorination of the aromatic ring,-127
O=C(OC1CCCCC1)c1ccccc1CCCc1c[nH]nn1 + O[N+](=O)[O-] -> O=C(OC1CCCCC1)c1cc([N+](=O)[O-])ccc1CCCc1c[nH]nn1 + O,nitration of the aromatic ring with nitric acid,-134